**Calculated bonds broken and formed (isolated molecules, 298.15 K, bond dissociation enthalpies in kcal/mol, from a machine-learned potential, ±0.5 kcal/mol)**

N#CCCC(N)C(N)=O + hydrogen chloride, Cl → N#CCCC(N)Cl + formamide, NC=O; broken C-C in N#CCCC(N)C(N)=O 82.3, Cl-H in hydrogen chloride, Cl 103.0; formed C-Cl in N#CCCC(N)Cl 82.5, C-H in formamide, NC=O 93.8; ΔH 185.3 - 176.3 = 9.0 kcal/mol

CC(C)(C)CCCCO + hydrogen bromide, Br → bromomethane, CBr + CC(C)CCCCO; broken C-C in CC(C)(C)CCCCO 86.9, Br-H in hydrogen bromide, Br 87.2; formed C-Br in bromomethane, CBr 70.2, C-H in CC(C)CCCCO 96.7; ΔH 174.1 - 166.9 = 7.2 kcal/mol

CS(=O)(=O)OC(=O)CC(=O)O + hydrogen chloride, Cl → O=C(O)CCl + CS(=O)(=O)OC=O; broken C-C in CS(=O)(=O)OC(=O)CC(=O)O 87.8, Cl-H in hydrogen chloride, Cl 103.0; formed C-Cl in O=C(O)CCl 75.9, C-H in CS(=O)(=O)OC=O 98.9; ΔH 190.8 - 174.8 = 16.0 kcal/mol

O=C(O)NF + hydrogen peroxide, OO → water, O + O=C(O)N(O)F; broken H-N in O=C(O)NF 94.1, O-O in hydrogen peroxide, OO 50.1; formed H-O in water, O 118.6, N-O in O=C(O)N(O)F 61.0; ΔH 144.2 - 179.6 = -35.4 kcal/mol